# Proton affinities (computed, isolated molecules, 298.15 K, ±0.5 kcal/mol)

## Cc1nc(C=NO)co1

ion formed	atom	proton affinity (kcal/mol)
Cc1[nH+]c(C=NO)co1	N	217.0
Cc1nc(C=[NH+]O)co1	N	215.2

## COCNC(=O)OCCN

ion formed	atom	proton affinity (kcal/mol)
COCNC(=O)OCC[NH3+]	N	228.3

## CC(=O)OOCCc1ccccc1

ion formed	atom	proton affinity (kcal/mol)
CC(=[OH+])OOCCc1ccccc1	O	205.8
CC(=O)[OH+]OCCc1ccccc1	O	185.5